Tautomers, calculated (isolated molecules, 298.15 K, machine-learned potential, ±0.013 eV):

| tautomer A | tautomer B | ΔH (A to B) (eV) | ΔG (A to B) (eV) |
| --- | --- | --- | --- |
| O=[N+]([O-])CC(Cl)CF | [O-][N+](O)=CC(Cl)CF | 0.543 | 0.536 |
| CC(=O)C(C)F | C=C(O)C(C)F | 0.496 | 0.520 |
| CC(=O)C(C)F | CC(O)=C(C)F | 0.415 | 0.425 |